**Computed effects of one substituent (gas phase, 298.15 K, ±0.5 kcal/mol)**

Bond dissociation enthalpy

| substituent | molecule | product | bond dissociation enthalpy (kcal/mol) |
| --- | --- | --- | --- |
| phenyl | CC(=O)OCC(C)OC(=O)Cc1ccccc1 | CC(=O)OCC(C)O[C]=O + [CH2]c1ccccc1 | 80.9 |
| mercapto | CC(=O)OCC(C)OC(=O)CS | CC(=O)OCC(C)O[C]=O + [CH2]S | 85.4 |
| phenoxy | CC(=O)OCC(C)OC(=O)COc1ccccc1 | CC(=O)OCC(C)O[C]=O + [CH2]Oc1ccccc1 | 89.0 |
| trifluoromethyl | CC(=O)OCC(C)OC(=O)CC(F)(F)F | CC(=O)OCC(C)O[C]=O + [CH2]C(F)(F)F | 92.7 |
| H | CC(=O)OCC(C)OC(C)=O | CC(=O)OCC(C)O[C]=O + [CH3] | 94.1 |
| tert-butyl | CC(=O)OCC(C)OC(=O)CC(C)(C)C | CC(=O)OCC(C)O[C]=O + [CH2]C(C)(C)C | 94.4 |

| substituent | molecule | product | bond dissociation enthalpy (kcal/mol) |
| --- | --- | --- | --- |
| 2-thienyl | NCC(Cl)c1cccs1 | NC[CH]c1cccs1 + [Cl] | 70.5 |
| dimethylphosphino | CP(C)C(Cl)CN | CP(C)[CH]CN + [Cl] | 81.6 |
| trifluoromethoxy | NCC(Cl)OC(F)(F)F | NC[CH]OC(F)(F)F + [Cl] | 83.6 |
| hydroxy | NCC(O)Cl | NC[CH]O + [Cl] | 84.5 |
| methoxy | COC(Cl)CN | CO[CH]CN + [Cl] | 85.6 |
| H | NCCCl | [CH2]CN + [Cl] | 86.0 |
| methyl | CC(Cl)CN | C[CH]CN + [Cl] | 86.8 |
| methoxymethyl | COCC(Cl)CN | COC[CH]CN + [Cl] | 87.1 |

Deprotonation enthalpy

| substituent | molecule | product | deprotonation enthalpy (kcal/mol) |
| --- | --- | --- | --- |
| carboxy | COC(=O)CC(CC=O)C(=O)O | COC(=O)[CH-]C(CC=O)C(=O)O | 344.2 |
| cyano | COC(=O)CC(C#N)CC=O | COC(=O)[CH-]C(C#N)CC=O | 351.2 |
| acetamido | COC(=O)CC(CC=O)NC(C)=O | COC(=O)[CH-]C(CC=O)NC(C)=O | 353.1 |
| difluoromethyl | COC(=O)CC(CC=O)C(F)F | COC(=O)[CH-]C(CC=O)C(F)F | 355.5 |
| methoxy | COC(=O)CC(CC=O)OC | COC(=O)[CH-]C(CC=O)OC | 356.3 |
| 2-thienyl | COC(=O)CC(CC=O)c1cccs1 | COC(=O)[CH-]C(CC=O)c1cccs1 | 360.0 |
| H | COC(=O)CCCC=O | COC(=O)[CH-]CCC=O | 364.6 |